## Conformers, computed (gas phase, atoms numbered as in the SMILES, hydrogens last, ±0.1 kcal/mol)

### O=C1OC[C@@H](C2CC2)[C@H]1Oc1ccccc1

conformer: shape, relative energy (kcal/mol)
1: C4-C5-C6-C7 -157°; C5-C9-O10-C11 -161°; C9-O10-C11-C12 -20°, 0.00
2: C4-C5-C6-C7 -153°; C5-C9-O10-C11 -163°; C9-O10-C11-C12 164°, 0.01
3: C4-C5-C6-C7 -155°; C5-C9-O10-C11 -75°; C9-O10-C11-C12 174°, 0.69
4: C4-C5-C6-C7 -148°; C5-C9-O10-C11 -103°; C9-O10-C11-C12 -163°, 1.29

### O=C1OC[C@@H](C2CC2)[C@H]1c1ccc([N+](=O)[O-])cc1

1: C4-C5-C6-C7 -87°; C5-C9-C10-C11 93°; C12-C13-N14-O15 180°, 0.00
2: C4-C5-C6-C7 -156°; C5-C9-C10-C11 -89°; C12-C13-N14-O15 -180°, 0.25
3: C4-C5-C6-C7 -44°; C5-C9-C10-C11 90°; C12-C13-N14-O15 177°, 0.72

### O=C1OC[C@@H](C2CC2)[C@H]1c1ccccc1

1: C4-C5-C6-C7 -156°; C5-C9-C10-C11 -92°, 0.00
2: C4-C5-C6-C7 -87°; C5-C9-C10-C11 -85°, 0.22
3: C4-C5-C6-C7 -45°; C5-C9-C10-C11 92°, 0.81
4: C4-C5-C6-C7 40°; C5-C9-C10-C11 86°, 1.94

### O=C1OC[C@@H](C2CC2)[C@@H]1c1ccco1

1: C4-C5-C6-C7 -159°; C5-C9-C10-C11 128°, 0.00
2: C4-C5-C6-C7 -160°; C5-C9-C10-C11 -116°, 0.57
3: C4-C5-C6-C7 -45°; C5-C9-C10-C11 -118°, 1.44
4: C4-C5-C6-C7 77°; C5-C9-C10-C11 135°, 1.47
5: C4-C5-C6-C7 -27°; C5-C9-C10-C11 127°, 1.51

### O=C1OC[C@@H](C2CC2)[C@H]1c1ccco1

1: C4-C5-C6-C7 -157°; C5-C9-C10-C11 110°, 0.00
2: C4-C5-C6-C7 -46°; C5-C9-C10-C11 115°, 0.87
3: C4-C5-C6-C7 -155°; C5-C9-C10-C11 93°, 0.89
4: C4-C5-C6-C7 41°; C5-C9-C10-C11 94°, 2.24
5: C4-C5-C6-C7 -45°; C5-C9-C10-C11 -105°, 2.63

### O=C1OC[C@@H](C2CCC2)[C@@H]1C1CCC1

1: C4-C5-C6-C7 -177°; C5-C10-C11-C12 72°, 0.00
2: C4-C5-C6-C7 -170°; C5-C10-C11-C12 -71°, 0.03
3: C4-C5-C6-C7 -176°; C5-C10-C11-C12 -175°, 0.04
4: C4-C5-C6-C7 -59°; C5-C10-C11-C12 73°, 0.44
5: C4-C5-C6-C7 -74°; C5-C10-C11-C12 -67°, 0.63